## Isomers of C13H15NO (computed, isolated molecules, 298.15 K, ±0.011 eV)

isomer                       relative enthalpy (eV)
NC(=O)/C=C\c1cccc(C2CCC2)c1  0.149
NC(=O)/C=C/c1cccc(C2CCC2)c1  0.000